Conformers of CP(C)c1ccc(CO[C@@H]2COC[C@H]3CCCC[C@@H]32)cc1, computed (isolated molecules, atoms numbered as in the SMILES, hydrogens last, machine-learned potential, ±0.4 kJ/mol)

{"conformer": "1", "shape": "C1-P2-C4-C5 -46°; C6-C7-C8-O9 38°; C7-C8-O9-C10 84°; C8-O9-C10-C11 -79°; O9 on C10 axial; C15 on C14 equatorial; C18 on C19 equatorial; C13 on C14 equatorial; C10 on C19 equatorial", "relative_energy_kj_per_mol": 0.00}
{"conformer": "2", "shape": "C1-P2-C4-C5 73°; C6-C7-C8-O9 -153°; C7-C8-O9-C10 87°; C8-O9-C10-C11 -80°; O9 on C10 axial; C15 on C14 equatorial; C18 on C19 equatorial; C13 on C14 equatorial; C10 on C19 equatorial", "relative_energy_kj_per_mol": 0.99}
{"conformer": "3", "shape": "C1-P2-C4-C5 -177°; C6-C7-C8-O9 55°; C7-C8-O9-C10 68°; C8-O9-C10-C11 -116°; O9 on C10 axial; C15 on C14 equatorial; C18 on C19 equatorial; C13 on C14 equatorial; C10 on C19 equatorial", "relative_energy_kj_per_mol": 2.06}
{"conformer": "4", "shape": "C1-P2-C4-C5 73°; C6-C7-C8-O9 131°; C7-C8-O9-C10 -69°; C8-O9-C10-C11 -81°", "relative_energy_kj_per_mol": 18.98}
{"conformer": "5", "shape": "C1-P2-C4-C5 128°; C6-C7-C8-O9 6°; C7-C8-O9-C10 -170°; C8-O9-C10-C11 -68°", "relative_energy_kj_per_mol": 22.33}